Conformers, computed (isolated molecules, atoms numbered as in the SMILES, hydrogens last, from a machine-learned potential, ±0.004 eV):

**C=CN[C@H](C=C)[C@H]1CO1**

{"conformer": "1", "shape": "C1-C2-N3-C4 -14°; C2-N3-C4-C5 -70°; N3-C4-C5-C6 120°; N3-C4-C7-C8 -31°", "relative_energy_ev": 0.000}
{"conformer": "2", "shape": "C1-C2-N3-C4 18°; C2-N3-C4-C5 -81°; N3-C4-C5-C6 -10°; N3-C4-C7-C8 -142°", "relative_energy_ev": 0.010}
{"conformer": "3", "shape": "C1-C2-N3-C4 -15°; C2-N3-C4-C5 -73°; N3-C4-C5-C6 -114°; N3-C4-C7-C8 -28°", "relative_energy_ev": 0.025}
{"conformer": "4", "shape": "C1-C2-N3-C4 10°; C2-N3-C4-C5 -152°; N3-C4-C5-C6 10°; N3-C4-C7-C8 -23°", "relative_energy_ev": 0.038}
{"conformer": "5", "shape": "C1-C2-N3-C4 -145°; C2-N3-C4-C5 -63°; N3-C4-C5-C6 127°; N3-C4-C7-C8 -139°", "relative_energy_ev": 0.038}

**C=CN[C@H](C=C)CC**

{"conformer": "1", "shape": "C1-C2-N3-C4 -7°; C2-N3-C4-C5 -74°; N3-C4-C5-C6 -3°; N3-C4-C7-C8 -65°", "relative_energy_ev": 0.000}
{"conformer": "2", "shape": "C1-C2-N3-C4 -14°; C2-N3-C4-C5 -68°; N3-C4-C5-C6 121°; N3-C4-C7-C8 -175°", "relative_energy_ev": 0.009}
{"conformer": "3", "shape": "C1-C2-N3-C4 152°; C2-N3-C4-C5 -75°; N3-C4-C5-C6 0°; N3-C4-C7-C8 -63°", "relative_energy_ev": 0.013}
{"conformer": "4", "shape": "C1-C2-N3-C4 -12°; C2-N3-C4-C5 -153°; N3-C4-C5-C6 127°; N3-C4-C7-C8 65°", "relative_energy_ev": 0.040}
{"conformer": "5", "shape": "C1-C2-N3-C4 15°; C2-N3-C4-C5 -165°; N3-C4-C5-C6 -137°; N3-C4-C7-C8 53°", "relative_energy_ev": 0.054}

**C=CN[C@H](C=C)CC(C)=O**

{"conformer": "1", "shape": "C1-C2-N3-C4 -13°; C2-N3-C4-C5 -72°; N3-C4-C5-C6 123°; N3-C4-C7-C8 62°; C4-C7-C8-C9 169°; hydrogen bond N3-H···O10 2.19 Å", "relative_energy_ev": 0.000}
{"conformer": "2", "shape": "C1-C2-N3-C4 147°; C2-N3-C4-C5 -69°; N3-C4-C5-C6 121°; N3-C4-C7-C8 63°; C4-C7-C8-C9 172°; hydrogen bond N3-H···O10 2.22 Å", "relative_energy_ev": 0.031}
{"conformer": "3", "shape": "C1-C2-N3-C4 -12°; C2-N3-C4-C5 -68°; N3-C4-C5-C6 125°; N3-C4-C7-C8 -52°; C4-C7-C8-C9 -53°", "relative_energy_ev": 0.040}
{"conformer": "4", "shape": "C1-C2-N3-C4 -10°; C2-N3-C4-C5 -158°; N3-C4-C5-C6 133°; N3-C4-C7-C8 -162°; C4-C7-C8-C9 -163°", "relative_energy_ev": 0.041}
{"conformer": "5", "shape": "C1-C2-N3-C4 -9°; C2-N3-C4-C5 -73°; N3-C4-C5-C6 -5°; N3-C4-C7-C8 -167°; C4-C7-C8-C9 -170°", "relative_energy_ev": 0.057}

**C=CN[C@H](C=C)CF**

{"conformer": "1", "shape": "C1-C2-N3-C4 18°; C2-N3-C4-C5 -81°; N3-C4-C5-C6 -11°; N3-C4-C7-F8 -61°", "relative_energy_ev": 0.000}
{"conformer": "2", "shape": "C1-C2-N3-C4 -145°; C2-N3-C4-C5 -66°; N3-C4-C5-C6 130°; N3-C4-C7-F8 -57°", "relative_energy_ev": 0.035}
{"conformer": "3", "shape": "C1-C2-N3-C4 -14°; C2-N3-C4-C5 -69°; N3-C4-C5-C6 122°; N3-C4-C7-F8 60°", "relative_energy_ev": 0.035}
{"conformer": "4", "shape": "C1-C2-N3-C4 -147°; C2-N3-C4-C5 -73°; N3-C4-C5-C6 -16°; N3-C4-C7-F8 -62°", "relative_energy_ev": 0.053}
{"conformer": "5", "shape": "C1-C2-N3-C4 12°; C2-N3-C4-C5 -164°; N3-C4-C5-C6 13°; N3-C4-C7-F8 -171°", "relative_energy_ev": 0.056}

**C=CN[C@H](C=C)OC**

{"conformer": "1", "shape": "C1-C2-N3-C4 -158°; C2-N3-C4-C5 -153°; N3-C4-C5-C6 -127°; N3-C4-O7-C8 -68°", "relative_energy_ev": 0.000}
{"conformer": "2", "shape": "C1-C2-N3-C4 153°; C2-N3-C4-C5 -94°; N3-C4-C5-C6 18°; N3-C4-O7-C8 -66°", "relative_energy_ev": 0.017}
{"conformer": "3", "shape": "C1-C2-N3-C4 -150°; C2-N3-C4-C5 -176°; N3-C4-C5-C6 18°; N3-C4-O7-C8 57°", "relative_energy_ev": 0.019}
{"conformer": "4", "shape": "C1-C2-N3-C4 4°; C2-N3-C4-C5 -173°; N3-C4-C5-C6 -140°; N3-C4-O7-C8 45°", "relative_energy_ev": 0.027}
{"conformer": "5", "shape": "C1-C2-N3-C4 8°; C2-N3-C4-C5 -144°; N3-C4-C5-C6 21°; N3-C4-O7-C8 -66°", "relative_energy_ev": 0.033}

**C=CN[C@H](C=C)S(C)(=O)=O**

{"conformer": "1", "shape": "C1-C2-N3-C4 16°; C2-N3-C4-C5 -80°; N3-C4-C5-C6 -7°; N3-C4-S7-C8 72°; hydrogen bond N3-H···O9 2.25 Å", "relative_energy_ev": 0.000}
{"conformer": "2", "shape": "C1-C2-N3-C4 12°; C2-N3-C4-C5 -73°; N3-C4-C5-C6 160°; N3-C4-S7-C8 75°; hydrogen bond N3-H···O10 2.22 Å", "relative_energy_ev": 0.026}
{"conformer": "3", "shape": "C1-C2-N3-C4 152°; C2-N3-C4-C5 -80°; N3-C4-C5-C6 3°; N3-C4-S7-C8 -64°", "relative_energy_ev": 0.033}
{"conformer": "4", "shape": "C1-C2-N3-C4 -13°; C2-N3-C4-C5 -74°; N3-C4-C5-C6 128°; N3-C4-S7-C8 -64°", "relative_energy_ev": 0.034}
{"conformer": "5", "shape": "C1-C2-N3-C4 -145°; C2-N3-C4-C5 -70°; N3-C4-C5-C6 -13°; N3-C4-S7-C8 68°", "relative_energy_ev": 0.046}